## Computed enthalpies of isomers (isolated molecules, 298.15 K, from a machine-learned potential, ±1.2 kJ/mol)

### C4H7NO3

isomer: enthalpy above the lowest of these (kJ/mol)
NC[C@H]1O[C@@H]1C(=O)O: 89.2
NC(=O)[C@H]1COCO1: 30.9
CC(=O)N[C@H]1COO1: 315.6
COC(=O)N1C[C@H]1O: 114.3
CC(=O)N[C@H]1O[C@H]1O: 75.8
COC(=O)[C@H]1N[C@@H]1O: 104.3
N[C@H]1C(=O)OC[C@H]1O: 0.0
CO[C@H]1N[C@@H]1C(=O)O: 109.2
O=C(O)[C@H]1N[C@@H]1CO: 73.7
NC(=O)C1COOC1: 243.5
CC(=O)O[N@]1C[C@H]1O: 238.9
O=C(O)N1CCCO1: 126.1

### C8H12O2

C=C(C)/C=C\OCC(C)=O: 10.4
C=C(C)/C=C/OCC(C)=O: 0.0